**Bond lengths and angles, calculated (gas phase, atoms numbered as in the SMILES, hydrogens last)**

C=CCCN(C)/C=C\c1cccs1

{"bond": "C1=C2", "length_angstrom": 1.332}
{"bond": "C2-C3", "length_angstrom": 1.495}
{"bond": "C3-C4", "length_angstrom": 1.532}
{"bond": "C4-N5", "length_angstrom": 1.446}
{"bond": "N5-C6", "length_angstrom": 1.443}
{"bond": "N5-C7", "length_angstrom": 1.368}
{"bond": "C7=C8", "length_angstrom": 1.354}
{"bond": "C8-C9", "length_angstrom": 1.458}
{"bond": "C9:C10", "length_angstrom": 1.374}
{"bond": "C10:C11", "length_angstrom": 1.421}
{"bond": "C11:C12", "length_angstrom": 1.365}
{"bond": "C12:S13", "length_angstrom": 1.713}
{"bond": "S13:C9", "length_angstrom": 1.729}

{"angle": "C1-C2-C3", "value_degrees": 124.3}
{"angle": "C2-C3-C4", "value_degrees": 113.0}
{"angle": "C3-C4-N5", "value_degrees": 114.1}
{"angle": "C4-N5-C6", "value_degrees": 119.1}
{"angle": "C4-N5-C7", "value_degrees": 117.5}
{"angle": "C6-N5-C7", "value_degrees": 122.8}
{"angle": "N5-C7-C8", "value_degrees": 130.6}
{"angle": "C7-C8-C9", "value_degrees": 128.1}
{"angle": "C8-C9-C10", "value_degrees": 129.6}
{"angle": "C8-C9-S13", "value_degrees": 120.2}
{"angle": "C10-C9-S13", "value_degrees": 110.1}
{"angle": "C9-C10-C11", "value_degrees": 113.3}
{"angle": "C10-C11-C12", "value_degrees": 112.6}
{"angle": "C11-C12-S13", "value_degrees": 111.3}

NC[C@H](C=O)/C=C\c1ccco1

{"bond": "N1-C2", "length_angstrom": 1.460}
{"bond": "C2-C3", "length_angstrom": 1.525}
{"bond": "C3-C4", "length_angstrom": 1.517}
{"bond": "C4=O5", "length_angstrom": 1.208}
{"bond": "C3-C6", "length_angstrom": 1.503}
{"bond": "C6=C7", "length_angstrom": 1.343}
{"bond": "C7-C8", "length_angstrom": 1.445}
{"bond": "C8:C9", "length_angstrom": 1.364}
{"bond": "C9:C10", "length_angstrom": 1.428}
{"bond": "C10:C11", "length_angstrom": 1.355}
{"bond": "C11:O12", "length_angstrom": 1.360}
{"bond": "O12:C8", "length_angstrom": 1.368}

{"angle": "N1-C2-C3", "value_degrees": 110.8}
{"angle": "C2-C3-C4", "value_degrees": 111.4}
{"angle": "C2-C3-C6", "value_degrees": 112.4}
{"angle": "C4-C3-C6", "value_degrees": 109.3}
{"angle": "C3-C4-O5", "value_degrees": 124.2}
{"angle": "C3-C6-C7", "value_degrees": 127.2}
{"angle": "C6-C7-C8", "value_degrees": 129.0}
{"angle": "C7-C8-C9", "value_degrees": 130.4}
{"angle": "C7-C8-O12", "value_degrees": 120.1}
{"angle": "C9-C8-O12", "value_degrees": 109.5}
{"angle": "C8-C9-C10", "value_degrees": 106.8}
{"angle": "C9-C10-C11", "value_degrees": 106.0}
{"angle": "C10-C11-O12", "value_degrees": 110.7}
{"angle": "C11-O12-C8", "value_degrees": 107.1}

COC(=O)N(C(=O)n1nnnc1Br)c1cccnc1

{"bond": "C1-O2", "length_angstrom": 1.438}
{"bond": "O2-C3", "length_angstrom": 1.326}
{"bond": "C3=O4", "length_angstrom": 1.199}
{"bond": "C3-N5", "length_angstrom": 1.411}
{"bond": "N5-C6", "length_angstrom": 1.383}
{"bond": "C6=O7", "length_angstrom": 1.196}
{"bond": "C6-N8", "length_angstrom": 1.426}
{"bond": "N8:N9", "length_angstrom": 1.359}
{"bond": "N9:N10", "length_angstrom": 1.280}
{"bond": "N10:N11", "length_angstrom": 1.367}
{"bond": "N11:C12", "length_angstrom": 1.306}
{"bond": "C12-Br13", "length_angstrom": 1.839}
{"bond": "N5-C14", "length_angstrom": 1.434}
{"bond": "C14:C15", "length_angstrom": 1.384}
{"bond": "C15:C16", "length_angstrom": 1.387}
{"bond": "C16:C17", "length_angstrom": 1.390}
{"bond": "C17:N18", "length_angstrom": 1.336}
{"bond": "N18:C19", "length_angstrom": 1.331}
{"bond": "C12:N8", "length_angstrom": 1.352}
{"bond": "C19:C14", "length_angstrom": 1.389}

{"angle": "C1-O2-C3", "value_degrees": 113.8}
{"angle": "O2-C3-O4", "value_degrees": 126.3}
{"angle": "O2-C3-N5", "value_degrees": 109.6}
{"angle": "O4-C3-N5", "value_degrees": 124.1}
{"angle": "C3-N5-C6", "value_degrees": 121.4}
{"angle": "C3-N5-C14", "value_degrees": 120.7}
{"angle": "C6-N5-C14", "value_degrees": 116.8}
{"angle": "N5-C6-O7", "value_degrees": 125.2}
{"angle": "N5-C6-N8", "value_degrees": 113.6}
{"angle": "O7-C6-N8", "value_degrees": 121.1}
{"angle": "C6-N8-N9", "value_degrees": 121.8}
{"angle": "C6-N8-C12", "value_degrees": 130.7}
{"angle": "N9-N8-C12", "value_degrees": 107.4}
{"angle": "N8-N9-N10", "value_degrees": 106.4}

CC(C)CC#CB(O)O

{"bond": "C1-C2", "length_angstrom": 1.522}
{"bond": "C2-C3", "length_angstrom": 1.522}
{"bond": "C2-C4", "length_angstrom": 1.534}
{"bond": "C4-C5", "length_angstrom": 1.460}
{"bond": "C5#C6", "length_angstrom": 1.213}
{"bond": "C6-B7", "length_angstrom": 1.531}
{"bond": "B7-O8", "length_angstrom": 1.357}
{"bond": "B7-O9", "length_angstrom": 1.366}

{"angle": "C1-C2-C3", "value_degrees": 111.1}
{"angle": "C1-C2-C4", "value_degrees": 111.1}
{"angle": "C3-C2-C4", "value_degrees": 109.5}
{"angle": "C2-C4-C5", "value_degrees": 113.3}
{"angle": "C4-C5-C6", "value_degrees": 177.6}
{"angle": "C5-C6-B7", "value_degrees": 178.1}
{"angle": "C6-B7-O8", "value_degrees": 119.5}
{"angle": "C6-B7-O9", "value_degrees": 121.8}
{"angle": "O8-B7-O9", "value_degrees": 118.7}

CN(CC(N)=O)c1ccccc1

{"bond": "C1-N2", "length_angstrom": 1.451}
{"bond": "N2-C3", "length_angstrom": 1.449}
{"bond": "C3-C4", "length_angstrom": 1.526}
{"bond": "C4-N5", "length_angstrom": 1.352}
{"bond": "C4=O6", "length_angstrom": 1.216}
{"bond": "N2-C7", "length_angstrom": 1.400}
{"bond": "C7:C8", "length_angstrom": 1.402}
{"bond": "C8:C9", "length_angstrom": 1.390}
{"bond": "C9:C10", "length_angstrom": 1.388}
{"bond": "C10:C11", "length_angstrom": 1.390}
{"bond": "C11:C12", "length_angstrom": 1.388}
{"bond": "C12:C7", "length_angstrom": 1.404}

{"angle": "C1-N2-C3", "value_degrees": 116.2}
{"angle": "C1-N2-C7", "value_degrees": 117.7}
{"angle": "C3-N2-C7", "value_degrees": 117.0}
{"angle": "N2-C3-C4", "value_degrees": 114.9}
{"angle": "C3-C4-N5", "value_degrees": 114.9}
{"angle": "C3-C4-O6", "value_degrees": 120.7}
{"angle": "N5-C4-O6", "value_degrees": 124.3}
{"angle": "N2-C7-C8", "value_degrees": 121.3}
{"angle": "N2-C7-C12", "value_degrees": 120.6}
{"angle": "C8-C7-C12", "value_degrees": 118.1}
{"angle": "C7-C8-C9", "value_degrees": 120.6}
{"angle": "C8-C9-C10", "value_degrees": 121.0}
{"angle": "C9-C10-C11", "value_degrees": 118.7}
{"angle": "C10-C11-C12", "value_degrees": 121.0}